**Geometry and vibrations, computed (gas phase, Å, at the energy minimum)**

COC/C=C(/O)CC(F)(F)F, C6H9F3O2

20
C6H9F3O2
H 0.8525 -1.3297 -1.9194
C -0.7954 0.6224 -1.2755
H 0.0154 1.2594 -0.9097
C -0.4471 -0.7422 0.8205
H 0.9363 -0.8395 -3.6245
F -0.2873 2.1014 1.6138
C -1.1078 -0.4756 -0.3093
C 0.3813 1.1391 2.2618
H 1.3381 0.4172 0.5351
H -1.9488 -1.1088 -0.5748
C 0.7865 -0.4842 -2.6093
C 0.7457 -0.0027 1.3434
F -0.3775 0.7492 3.2858
H 1.5747 0.2353 -2.3623
H -1.5815 -2.1822 1.3480
H 1.3687 -0.6900 1.9125
F 1.4855 1.7012 2.7701
O -0.7862 -1.7527 1.6747
O -0.4828 0.1272 -2.5664
H -1.6704 1.2552 -1.4144

Frequencies (harmonic, cm-1): 32, 45, 65, 97, 146, 155, 225, 255, 316, 354, 402, 418, 446, 491, 506, 542, 545, 592, 706, 828, 858, 902, 939, 946, 1012, 1100, 1118, 1159, 1183, 1185, 1215, 1222, 1266, 1294, 1314, 1333, 1376, 1399, 1451, 1475, 1476, 1498, 1509, 1519, 1739, 2991, 3027, 3052, 3093, 3100, 3141, 3142, 3153, 3821
Zero-point energy: 96.0 kcal/mol
Entropy at 298.15 K (vibrations below 60 cm^-1 counted as 60): 449.5 J/(mol K)
Rotational constants (GHz): 1.710, 0.621, 0.542

COC/C=C(/O)C[C@@H]1CO1, C7H12O3

22
C7H12O3
H 2.8619 0.4868 -1.5733
H 1.0892 0.6212 2.3419
H 0.0810 1.3541 1.0882
C -1.1466 -0.9392 0.6852
C -2.0709 0.2118 0.4067
C 0.1234 -0.7786 1.0737
O -1.6901 1.0023 -0.7149
C 2.0070 0.7724 0.4392
H -1.1585 -0.6040 -1.9182
C 0.7847 0.5500 1.2936
H -1.4710 0.9516 -2.7209
O 0.8960 -1.8720 1.3276
H 2.4796 1.7407 0.5549
H 1.8223 -1.6064 1.2293
H -3.0866 -0.1666 0.2555
O 2.9551 -0.3113 0.3960
H -1.5081 -1.9513 0.5620
H -2.1036 0.9112 1.2410
H -2.8266 -0.0226 -2.1102
C 2.2420 0.0477 -0.8044
C -1.7929 0.2864 -1.9245
H 1.5128 -0.6841 -1.1283

Frequencies (harmonic, cm-1): 38, 58, 106, 128, 147, 210, 227, 263, 359, 373, 395, 449, 477, 624, 654, 670, 766, 830, 837, 856, 926, 935, 979, 994, 1068, 1104, 1108, 1136, 1163, 1180, 1182, 1216, 1232, 1282, 1300, 1303, 1329, 1366, 1391, 1431, 1453, 1468, 1475, 1497, 1512, 1520, 1535, 1741, 2995, 3017, 3033, 3054, 3089, 3122, 3123, 3135, 3148, 3184, 3222, 3668
Zero-point energy: 117.3 kcal/mol
Entropy at 298.15 K (vibrations below 60 cm^-1 counted as 60): 426.4 J/(mol K)
Rotational constants (GHz): 2.038, 0.899, 0.760

COC/C=C(\O)CCCO, C7H14O3

24
C7H14O3
C -1.1094 0.1518 0.1790
H 1.2223 -0.1531 -1.2404
C -1.4237 0.6578 -1.1902
H 2.1066 -0.8493 2.6132
H -1.0118 0.2490 -3.2615
C -0.4882 0.8622 1.1312
H -1.1044 0.4801 3.1585
O -1.5107 -1.1380 0.3517
H 2.0136 1.7046 -2.3565
C 1.3263 -1.3600 2.0437
C -0.6536 -0.0820 -2.2859
O 0.0485 -1.0503 2.5688
H -0.1862 1.8714 0.8917
O 1.0721 1.5426 -2.4259
H -0.8458 -1.1527 -2.2081
H -1.2061 1.7224 -1.2393
H -1.1657 -1.4364 1.2085
H -2.4936 0.5217 -1.3595
C 0.8377 0.1532 -2.2180
H 1.3412 -0.4389 -2.9867
H 1.4567 -2.4341 2.1349
C -0.2296 0.3509 2.5198
H 0.6003 0.8973 2.9775
H 1.4035 -1.0701 0.9935

Frequencies (harmonic, cm-1): 33, 50, 75, 96, 140, 160, 190, 238, 262, 272, 338, 372, 404, 468, 493, 648, 699, 730, 772, 814, 852, 884, 923, 958, 1004, 1052, 1075, 1089, 1108, 1133, 1172, 1186, 1192, 1224, 1240, 1270, 1319, 1322, 1368, 1372, 1384, 1398, 1442, 1458, 1477, 1479, 1487, 1495, 1505, 1517, 1522, 1732, 3009, 3013, 3019, 3042, 3051, 3060, 3074, 3078, 3101, 3125, 3146, 3200, 3627, 3858
Zero-point energy: 131.9 kcal/mol
Entropy at 298.15 K (vibrations below 60 cm^-1 counted as 60): 450.2 J/(mol K)
Rotational constants (GHz): 2.015, 0.735, 0.674

COC/C=C(/O)CCc1ccccc1, C12H16O2

30
C12H16O2
H 0.0894 2.6104 2.5129
H 1.2590 1.1479 -2.5971
H -0.6846 -0.1754 -3.1929
C -0.0629 -1.7625 1.6521
H -0.2031 2.0147 -2.1484
H 0.8867 -2.0137 1.1688
H 2.6679 0.0711 -0.8469
C -2.0537 -1.1607 -0.5001
C 2.0984 0.6240 -0.1095
C 0.4152 1.1520 -1.9059
H 0.2189 -1.0003 -1.9291
C 0.2054 1.9795 0.4665
H 2.1795 1.4587 3.1746
H -0.4031 -2.5171 -0.7505
O -1.0985 -2.6059 1.1920
C -1.3423 -2.4403 -0.1942
H -3.0073 -1.0361 0.0063
H -0.7097 2.4796 0.1769
C -1.6483 -0.1849 -1.3195
C 1.8278 1.4034 2.1541
O -2.4029 0.9414 -1.5348
C 0.6546 2.0501 1.7811
H -3.2101 0.8694 -1.0185
H 0.0281 -1.9233 2.7227
C 0.9208 1.2650 -0.4945
H -0.2794 -0.7093 1.4607
C -0.3993 -0.1304 -2.1391
C 2.5511 0.6906 1.2034
H 3.4683 0.1911 1.4832
H -1.9659 -3.2888 -0.4745

Frequencies (harmonic, cm-1): 38, 56, 65, 72, 113, 131, 158, 194, 232, 269, 322, 360, 373, 410, 427, 428, 492, 494, 546, 556, 626, 629, 712, 761, 777, 786, 843, 862, 918, 942, 955, 965, 988, 1000, 1005, 1019, 1045, 1051, 1096, 1107, 1149, 1159, 1174, 1182, 1198, 1213, 1230, 1233, 1242, 1271, 1322, 1331, 1350, 1365, 1373, 1394, 1448, 1474, 1477, 1488, 1496, 1499, 1503, 1513, 1533, 1632, 1654, 1735, 3000, 3018, 3042, 3057, 3073, 3084, 3107, 3124, 3126, 3138, 3162, 3176, 3185, 3194, 3206, 3820
Zero-point energy: 161.5 kcal/mol
Entropy at 298.15 K (vibrations below 60 cm^-1 counted as 60): 491.8 J/(mol K)
Rotational constants (GHz): 0.842, 0.584, 0.437

COC/C=C(\O)CCc1ccccc1, C12H16O2

30
C12H16O2
H -2.5725 -0.7771 0.1952
H -1.4029 3.1621 -2.1530
C -0.8794 2.7527 -1.3002
H 0.9647 1.2908 1.7557
H 0.9719 -2.7903 -2.0152
H -1.0416 0.3762 2.5764
C 0.7997 -2.8265 -0.9358
C -0.9024 1.4094 0.7166
H 1.6399 -0.3439 -0.6378
H 1.0230 -2.0743 1.3196
C 2.4075 -1.1107 -0.7555
C -1.6330 0.5056 1.6712
H 0.7083 -3.8749 -0.6479
H -1.1727 -1.8667 -1.3461
H -2.6067 1.7308 -0.5488
H -2.5805 0.9630 1.9611
H -2.4529 -1.4779 1.8083
C 0.4467 1.7053 0.9003
C 0.4685 3.0415 -1.1061
O 1.9681 -2.3644 -0.2568
H 0.9952 3.6726 -1.8080
C 1.1289 2.5178 -0.0015
H 2.6706 -1.1975 -1.8127
C -0.6840 -1.6002 0.6594
C -1.9246 -0.8747 1.0659
H 2.1749 2.7401 0.1603
C -0.4373 -2.0531 -0.5772
O 0.1883 -1.7462 1.6939
H 3.2906 -0.8347 -0.1864
C -1.5562 1.9452 -0.3947

Frequencies (harmonic, cm-1): 17, 37, 55, 81, 101, 138, 153, 192, 242, 262, 334, 357, 370, 408, 411, 470, 495, 566, 629, 641, 693, 711, 729, 759, 771, 781, 847, 860, 905, 921, 953, 970, 987, 999, 1003, 1019, 1033, 1050, 1077, 1102, 1127, 1166, 1176, 1187, 1193, 1198, 1224, 1234, 1241, 1320, 1326, 1347, 1368, 1373, 1382, 1391, 1445, 1475, 1480, 1485, 1497, 1498, 1504, 1520, 1533, 1632, 1654, 1732, 3014, 3021, 3038, 3052, 3073, 3088, 3094, 3112, 3143, 3164, 3172, 3184, 3191, 3200, 3205, 3608
Zero-point energy: 161.8 kcal/mol
Entropy at 298.15 K (vibrations below 60 cm^-1 counted as 60): 489.3 J/(mol K)
Rotational constants (GHz): 0.965, 0.518, 0.415

COC/C=C(/O)CN(C)C, C7H15NO2

25
C7H15NO2
C -2.8932 -0.4947 0.0509
H 3.0541 0.1851 -2.3468
C 0.8994 0.6815 0.1606
H -2.0897 -1.2333 -0.0078
C -1.8052 0.7504 1.7183
H 1.5257 1.4901 0.5443
H -2.0730 1.2865 2.6277
C -0.6626 -0.1742 1.9827
H 0.3430 -1.6771 -0.8393
H 1.7567 1.3930 -2.3029
H 3.0754 1.4515 -1.1144
H -1.5523 1.4958 0.9569
H 1.5002 -1.6292 -2.1758
C 0.8726 -1.0206 -1.5279
H 0.0256 1.1319 -0.3237
C 0.4924 -0.2035 1.3112
H 2.1120 -1.0551 0.9457
C 2.4321 0.7845 -1.6849
H -3.8419 -0.9794 -0.1608
H 0.1321 -0.4954 -2.1479
H -0.7816 -0.8757 2.7992
O -2.9919 0.0670 1.3380
O 1.4753 -1.0699 1.6787
H -2.7118 0.2810 -0.7024
N 1.7066 -0.0901 -0.7798

Frequencies (harmonic, cm-1): 42, 63, 98, 102, 153, 176, 230, 256, 259, 273, 367, 388, 395, 425, 455, 493, 548, 614, 676, 836, 880, 886, 941, 988, 1017, 1064, 1072, 1108, 1125, 1159, 1177, 1184, 1210, 1215, 1253, 1286, 1309, 1317, 1325, 1375, 1395, 1446, 1450, 1470, 1473, 1491, 1492, 1495, 1504, 1508, 1509, 1517, 1521, 1757, 2961, 2964, 2985, 2997, 3016, 3052, 3063, 3084, 3085, 3092, 3130, 3132, 3138, 3173, 3636
Zero-point energy: 139.1 kcal/mol
Entropy at 298.15 K (vibrations below 60 cm^-1 counted as 60): 447.4 J/(mol K)
Rotational constants (GHz): 1.995, 0.740, 0.642